Enthalpies of isomers of C10H16FNO5, calculated (isolated molecules, 298.15 K, ±1.1 kJ/mol)

isomer	relative enthalpy (kJ/mol)
CCO[C@@H]1C[C@@H]([N+](=O)[O-])CO[C@@H]2[C@H]1CO[C@@H]2F	0.0
CCO[C@@H]1C[C@@H]([N+](=O)[O-])CO[C@H]2[C@@H]1CO[C@@H]2F	6.0
CCO[C@@H]1C[C@@H]([N+](=O)[O-])CO[C@@H]2[C@@H]1CO[C@H]2F	10.4
CCO[C@@H]1C[C@H]([N+](=O)[O-])CO[C@@H]2[C@@H]1CO[C@H]2F	11.7